Bond strengths (calculated, isolated molecules, 298.15 K, from a machine-learned potential, ±2 kJ/mol)

NS(=O)(=O)C1CCNC1

bond: radicals formed | bond dissociation enthalpy (kJ/mol)
N-S: amino radical, [NH2] + O=[S](=O)C1CCNC1 | 323
C-S: N[S](=O)=O + [CH]1CCNC1 | 309
N-H: [NH]S(=O)(=O)C1CCNC1 + hydrogen atom, [H] | 442
C-H: NS(=O)(=O)[C]1CCNC1 + hydrogen atom, [H] | 407
C-H: NS(=O)(=O)C1[CH]CNC1 + hydrogen atom, [H] | 411
C-H: NS(=O)(=O)C1C[CH]NC1 + hydrogen atom, [H] | 384
N-H: NS(=O)(=O)C1CC[N]C1 + hydrogen atom, [H] | 388
C-H: NS(=O)(=O)C1[CH]NCC1 + hydrogen atom, [H] | 372

NC(=O)CNS(=O)(=O)c1cccc(N)c1

C-N: amino radical, [NH2] + Nc1cccc(S(=O)(=O)NC[C]=O)c1 | 420
C-C: N[C]=O + [CH2]NS(=O)(=O)c1cccc(N)c1 | 349
C-N: [CH2]C(N)=O + [NH]S(=O)(=O)c1cccc(N)c1 | 363
N-S: [NH]CC(N)=O + Nc1cccc([S](=O)=O)c1 | 304
C-S: NC(=O)CN[S](=O)=O + Nc1c[c]ccc1 | 360
C-N: NC(=O)CNS(=O)(=O)c1c[c]ccc1 + amino radical, [NH2] | 440
N-H: [NH]C(=O)CNS(=O)(=O)c1cccc(N)c1 + hydrogen atom, [H] | 470
C-H: NC(=O)[CH]NS(=O)(=O)c1cccc(N)c1 + hydrogen atom, [H] | 361
N-H: NC(=O)C[N]S(=O)(=O)c1cccc(N)c1 + hydrogen atom, [H] | 426
C-H: NC(=O)CNS(=O)(=O)c1[c]ccc(N)c1 + hydrogen atom, [H] | 484
C-H: NC(=O)CNS(=O)(=O)c1c[c]cc(N)c1 + hydrogen atom, [H] | 473
C-H: NC(=O)CNS(=O)(=O)c1cc[c]c(N)c1 + hydrogen atom, [H] | 475
N-H: [NH]c1cccc(S(=O)(=O)NCC(N)=O)c1 + hydrogen atom, [H] | 385
C-H: NC(=O)CNS(=O)(=O)c1[c]c(N)ccc1 + hydrogen atom, [H] | 479

COC1CCN(S)C(=O)C1

C-O: methyl radical, [CH3] + [O]C1CCN(S)C(=O)C1 | 357
C-O: methoxy radical, C[O] + O=C1C[CH]CCN1S | 363
N-S: COC1CC[N]C(=O)C1 + sulfanyl radical, [SH] | 286
C-H: [CH2]OC1CCN(S)C(=O)C1 + hydrogen atom, [H] | 401
C-H: CO[C]1CCN(S)C(=O)C1 + hydrogen atom, [H] | 400
C-H: COC1[CH]CN(S)C(=O)C1 + hydrogen atom, [H] | 423
C-H: COC1C[CH]N(S)C(=O)C1 + hydrogen atom, [H] | 387
S-H: COC1CCN([S])C(=O)C1 + hydrogen atom, [H] | 317
C-H: COC1[CH]C(=O)N(S)CC1 + hydrogen atom, [H] | 397

CN(C)C[N+](=O)[O-]

C-N: methyl radical, [CH3] + C[N]C[N+](=O)[O-] | 350
C-N: C[N]C + [CH2][N+](=O)[O-] | 346
C-H: [CH2]N(C)C[N+](=O)[O-] + hydrogen atom, [H] | 392
C-H: CN(C)[CH][N+](=O)[O-] + hydrogen atom, [H] | 367
C-N: [CH2]N(C)C + O=[N+][O-] | 233

CC(C)CNC(=O)OCC#N

C-C: methyl radical, [CH3] + C[CH]CNC(=O)OCC#N | 376
C-C: isopropyl radical, C[CH]C + [CH2]NC(=O)OCC#N | 350
C-N: [CH2]C(C)C + N#CCOC([NH])=O | 414
C-N: CC(C)C[NH] + N#CCO[C]=O | 438
C-O: CC(C)CN[C]=O + N#CC[O] | 420
C-O: CC(C)CNC([O])=O + [CH2]C#N | 322
C-C: [CH2]OC(=O)NCC(C)C + [C]#N | 480
C-H: [CH2]C(C)CNC(=O)OCC#N + hydrogen atom, [H] | 427
C-H: C[C](C)CNC(=O)OCC#N + hydrogen atom, [H] | 409
C-H: CC(C)[CH]NC(=O)OCC#N + hydrogen atom, [H] | 398
N-H: CC(C)C[N]C(=O)OCC#N + hydrogen atom, [H] | 454
C-H: CC(C)CNC(=O)O[CH]C#N + hydrogen atom, [H] | 375

CC(O)CC1CC1

C-C: methyl radical, [CH3] + O[CH]CC1CC1 | 364
C-O: C[CH]CC1CC1 + hydroxyl radical, [OH] | 403
C-C: C[CH]O + [CH2]C1CC1 | 353
C-C: [CH2]C(C)O + [CH]1CC1 | 417
C-H: [CH2]C(O)CC1CC1 + hydrogen atom, [H] | 430
C-H: C[C](O)CC1CC1 + hydrogen atom, [H] | 392
O-H: CC([O])CC1CC1 + hydrogen atom, [H] | 447
C-H: CC(O)[CH]C1CC1 + hydrogen atom, [H] | 410
C-H: CC(O)C[C]1CC1 + hydrogen atom, [H] | 444
C-H: CC(O)CC1[CH]C1 + hydrogen atom, [H] | 456

OB(O)C=CC[SiH3]

B-O: hydroxyl radical, [OH] + O[B]C=CC[SiH3] | 617
C-B: O[B]O + [CH]=CC[SiH3] | 489
C-C: [CH]=CB(O)O + [CH2][SiH3] | 408
C-Si: [CH2]C=CB(O)O + [SiH3] | 298
O-H: [O]B(O)C=CC[SiH3] + hydrogen atom, [H] | 481
C-H: OB(O)[C]=CC[SiH3] + hydrogen atom, [H] | 439
C-H: OB(O)C=[C]C[SiH3] + hydrogen atom, [H] | 441
C-H: OB(O)C=C[CH][SiH3] + hydrogen atom, [H] | 359
Si-H: OB(O)C=CC[SiH2] + hydrogen atom, [H] | 385

CS(=O)(=O)c1oc(C#N)cc1Cc1ccccc1

C-S: methyl radical, [CH3] + N#Cc1cc(Cc2ccccc2)c([S](=O)=O)o1 | 313
C-S: C[S](=O)=O + N#Cc1cc(Cc2ccccc2)[c]o1 | 364
C-C: CS(=O)(=O)c1o[c]cc1Cc1ccccc1 + [C]#N | 571
C-C: CS(=O)(=O)c1[c]cc(C#N)o1 + benzyl radical, [CH2]c1ccccc1 | 430
C-C: [CH2]c1cc(C#N)oc1S(C)(=O)=O + phenyl radical, [c]1ccccc1 | 391
C-H: [CH2]S(=O)(=O)c1oc(C#N)cc1Cc1ccccc1 + hydrogen atom, [H] | 435
C-H: CS(=O)(=O)c1oc(C#N)[c]c1Cc1ccccc1 + hydrogen atom, [H] | 506
C-H: CS(=O)(=O)c1oc(C#N)cc1[CH]c1ccccc1 + hydrogen atom, [H] | 353
C-H: CS(=O)(=O)c1oc(C#N)cc1Cc1[c]cccc1 + hydrogen atom, [H] | 476
C-H: CS(=O)(=O)c1oc(C#N)cc1Cc1c[c]ccc1 + hydrogen atom, [H] | 472
C-H: CS(=O)(=O)c1oc(C#N)cc1Cc1cc[c]cc1 + hydrogen atom, [H] | 473